A relaxed molecule, calculated positions (Å). Atoms in the order of the SMILES, hydrogens last

atom,x (Å),y (Å),z (Å)
C1,0.022,3.393,2.277
C2,0.372,2.471,1.380
C3,-0.601,1.571,0.701
S4,-0.607,1.721,-1.105
C5,1.043,1.212,-1.483
C6,1.336,0.033,-2.043
C7,0.370,-1.055,-2.365
C8,0.692,-2.337,-1.613
C9,-0.353,-3.413,-1.688
O10,1.724,-2.470,-0.993
S11,-0.250,-0.186,1.161
C12,-0.952,-0.080,2.811
O13,-1.178,-1.041,0.380
H14,-1.013,3.537,2.561
H15,0.760,4.032,2.739
H16,1.413,2.345,1.109
H17,-1.629,1.783,1.002
H18,1.832,1.925,-1.281
H19,2.379,-0.170,-2.254
H20,-0.652,-0.764,-2.129
H21,0.407,-1.292,-3.433
H22,0.033,-4.337,-1.268
H23,-1.217,-3.077,-1.116
H24,-0.671,-3.569,-2.719
H25,-0.429,0.681,3.386
H26,-2.014,0.145,2.720
H27,-0.815,-1.058,3.266

Bonds of each atom but hydrogen, with their lengths:
C1: C2 1.333, H14 1.083, H15 1.080
C2: C1 1.333, C3 1.489, H16 1.083
C3: C2 1.489, S4 1.812, S11 1.850, H17 1.092
S4: C3 1.812, C5 1.768
C5: S4 1.768, C6 1.338, H18 1.082
C6: C5 1.338, C7 1.490, H19 1.083
C7: C6 1.490, C8 1.521, H20 1.089, H21 1.095
C8: C7 1.521, C9 1.502, O10 1.211
C9: C8 1.502, H22 1.086, H23 1.089, H24 1.090
O10: C8 1.211
S11: C3 1.850, C12 1.796, O13 1.484
C12: S11 1.796, H25 1.088, H26 1.089, H27 1.087
O13: S11 1.484

Double bonds: C1=C2, C5=C6, C8=O10, S11=O13

C3 [C@@H]: H17, S4, S11 clockwise seen from C2
C5=C6 Z: S4 and C7 on the same side

SMILES: C=C[C@@H](S/C=C\CC(C)=O)[S@@](C)=O